Computed positions (Å) and forces (eV/Å, ±0.009), distorted molecules. Atoms in the order of the SMILES, hydrogens last

CC(=O)OC[C@@H](F)[S@](C)=O:

Energy above the relaxed shape: 2.485 eV

atom x y z Fx Fy Fz
C1 -0.906 2.062 -2.381 0.647 0.158 0.463
C2 -0.269 1.133 -1.394 5.025 0.462 4.118
O3 0.966 1.466 -0.484 -7.161 -2.060 -5.195
O4 -0.899 -0.056 -1.371 1.352 1.751 0.329
C5 -0.340 -1.015 -0.467 0.172 -0.406 0.326
C6 -0.745 -0.718 0.956 -0.006 0.059 0.016
F7 -2.055 -1.097 1.155 -0.048 -0.032 -0.026
S8 0.289 -1.684 2.120 0.054 0.024 -0.038
C9 1.633 -0.489 2.152 0.038 -0.039 0.023
O10 0.777 -2.874 1.384 -0.018 -0.010 -0.010
H11 -0.874 1.618 -3.374 0.072 -0.078 0.022
H12 -0.381 3.009 -2.376 -0.010 0.031 -0.022
H13 -1.951 2.207 -2.118 -0.027 -0.029 0.098
H14 -0.745 -1.978 -0.759 -0.047 0.009 -0.025
H15 0.742 -1.035 -0.564 -0.026 0.098 -0.034
H16 -0.651 0.337 1.206 0.039 0.038 -0.035
H17 1.945 -0.229 1.143 -0.030 0.036 -0.019
H18 1.305 0.398 2.691 -0.011 0.014 -0.010
H19 2.442 -0.974 2.690 -0.014 -0.023 0.021

Bond to hydrogen, length, relaxed length, force on H away from its neighbour:
C1–H11 1.088 1.088 0.014
C1–H12 1.083 1.083 0.022
C1–H13 1.087 1.087 0.046
C5–H14 1.085 1.085 0.016
C5–H15 1.087 1.087 -0.025
C6–H16 1.088 1.088 0.032
C9–H17 1.088 1.088 0.018
C9–H18 1.089 1.089 0.010
C9–H19 1.086 1.086 0.010

C[S@@](=O)[SiH2]OCS(C)(=O)=O:

Energy above the relaxed shape: 1.368 eV

atom x y z Fx Fy Fz
C1 2.667 -0.930 -1.962 0.014 0.006 0.010
S2 1.497 0.200 -1.180 -0.077 0.016 -0.055
O3 0.243 0.179 -2.020 0.069 0.007 0.028
Si4 0.996 -1.161 0.501 -0.163 -0.240 -0.026
O5 -0.622 -1.187 0.752 0.294 -0.011 -0.118
C6 -1.382 -0.420 1.630 -0.594 0.157 0.139
S7 -1.252 1.330 1.273 -17.782 -2.987 2.257
C8 -2.050 1.539 -0.277 -0.330 -0.121 0.163
O9 -0.009 1.533 1.116 18.720 3.294 -2.295
O10 -1.976 2.024 2.295 -0.185 -0.117 -0.061
H11 3.008 -0.448 -2.876 -0.008 0.005 0.011
H12 3.511 -1.081 -1.289 0.028 -0.007 0.009
H13 2.179 -1.875 -2.191 -0.012 0.012 0.007
H14 1.763 -0.808 1.706 -0.004 0.047 0.006
H15 1.305 -2.515 0.015 0.033 0.015 0.004
H16 -2.427 -0.715 1.562 0.045 -0.111 0.039
H17 -1.045 -0.494 2.668 0.008 -0.031 0.001
H18 -1.537 0.924 -1.017 -0.034 0.009 0.001
H19 -1.937 2.593 -0.522 -0.013 0.020 -0.001
H20 -3.101 1.287 -0.163 -0.008 0.036 -0.119

Bond to hydrogen, length, relaxed length, force on H away from its neighbour:
C1–H11 1.088 1.088 -0.010
C1–H12 1.090 1.090 0.028
C1–H13 1.088 1.088 -0.007
Si4–H14 1.471 1.471 0.014
Si4–H15 1.471 1.471 -0.008
C6–H16 1.088 1.088 -0.016
C6–H17 1.094 1.094 0.006
C8–H18 1.090 1.090 -0.022
C8–H19 1.088 1.088 0.018
C8–H20 1.087 1.087 -0.013

C=C(CO/C=C\P(C)C)[Si](C)(C)C:

Energy above the relaxed shape: 1.170 eV

atom x y z Fx Fy Fz
C1 2.492 2.318 -0.281 6.745 10.048 -5.049
C2 1.876 1.428 0.186 -8.635 -12.412 6.496
C3 0.646 1.623 1.174 0.956 0.681 -0.897
O4 -0.541 0.905 0.831 0.482 -0.009 -0.129
C5 -1.169 1.353 -0.289 -0.006 0.043 -0.050
C6 -2.200 0.687 -0.816 -0.009 -0.011 0.009
P7 -2.781 -0.910 -0.189 0.016 -0.012 -0.001
C8 -3.436 -0.423 1.459 -0.021 0.028 -0.015
C9 -4.359 -1.013 -1.122 -0.020 -0.008 0.028
Si10 2.214 -0.498 -0.083 0.196 1.108 -0.170
C11 1.978 -1.441 1.511 -0.039 0.144 0.037
C12 1.110 -1.202 -1.410 -0.031 0.069 0.024
C13 3.995 -0.592 -0.639 0.016 -0.154 -0.005
H14 3.353 2.148 -0.913 0.137 0.214 -0.141
H15 2.234 3.354 -0.085 0.153 0.268 -0.101
H16 0.434 2.697 1.190 -0.182 0.078 0.134
H17 0.875 1.302 2.190 0.194 -0.076 -0.157
H18 -0.791 2.284 -0.700 0.000 -0.018 0.013
H19 -2.664 1.113 -1.696 0.004 0.006 0.003
H20 -4.138 0.409 1.384 0.018 -0.018 0.001
H21 -3.936 -1.280 1.908 -0.008 -0.006 0.005
H22 -2.604 -0.133 2.096 0.007 0.002 0.010
H23 -4.919 -1.883 -0.780 0.003 0.013 -0.004
H24 -4.149 -1.146 -2.182 0.009 -0.002 -0.019
H25 -4.972 -0.121 -0.987 0.000 -0.003 -0.005
H26 0.942 -1.379 1.843 -0.017 -0.009 0.017
H27 2.219 -2.497 1.373 0.001 0.041 -0.052
H28 2.618 -1.056 2.306 -0.002 0.003 0.011
H29 1.171 -0.612 -2.326 0.001 -0.010 0.012
H30 1.416 -2.223 -1.647 0.011 -0.001 0.012
H31 0.069 -1.229 -1.090 -0.016 -0.002 -0.010
H32 4.670 -0.167 0.104 0.000 0.000 0.004
H33 4.152 -0.063 -1.581 -0.017 0.003 0.007
H34 4.280 -1.633 -0.799 0.055 0.000 -0.014

Bond to hydrogen, length, relaxed length, force on H away from its neighbour:
C1–H14 1.082 1.082 0.158
C1–H15 1.085 1.085 0.201
C3–H16 1.095 1.095 0.114
C3–H17 1.090 1.090 -0.083
C5–H18 1.086 1.086 -0.020
C6–H19 1.082 1.082 -0.002
C8–H20 1.091 1.091 -0.025
C8–H21 1.089 1.089 0.010
C8–H22 1.087 1.087 0.012
C9–H23 1.090 1.090 -0.013
C9–H24 1.089 1.089 0.020
C9–H25 1.091 1.091 -0.003
C11–H26 1.090 1.090 0.021
C11–H27 1.092 1.092 -0.033
C11–H28 1.091 1.091 0.008
C12–H29 1.091 1.091 -0.015
C12–H30 1.092 1.092 0.001
C12–H31 1.089 1.089 0.012
C13–H32 1.090 1.090 0.003
C13–H33 1.092 1.092 -0.007
C13–H34 1.091 1.091 0.016

CC(=O)O[C@@H](CCO)Cc1ccc(F)cc1:

Energy above the relaxed shape: 2.803 eV

atom x y z Fx Fy Fz
C1 0.810 2.115 -2.159 4.728 -2.233 4.908
C2 0.406 1.775 -0.677 -0.463 -0.014 -3.631
O3 0.874 2.315 0.253 1.319 1.235 2.510
O4 -0.552 0.852 -0.621 -0.286 0.256 -0.375
C5 -0.963 0.425 0.687 1.795 -3.134 0.048
C6 -2.171 1.137 1.166 0.083 -2.613 3.281
C7 -1.937 2.569 1.391 0.007 1.565 -0.558
O8 -0.933 2.909 2.352 -1.187 -0.357 -0.501
C9 -1.186 -1.188 0.458 4.525 2.304 4.417
C10 0.225 -1.816 0.041 -7.377 2.091 -2.695
C11 1.117 -2.182 0.905 0.089 1.435 7.378
C12 2.249 -2.709 0.516 4.359 -2.169 0.717
C13 2.345 -2.958 -0.815 6.713 -2.082 1.362
F14 3.661 -3.493 -1.164 -2.545 0.749 0.045
C15 1.468 -2.680 -1.746 0.401 -0.582 -3.189
C16 0.361 -2.081 -1.314 -3.594 1.061 -0.656
H17 1.202 1.168 -2.533 0.298 0.254 -0.244
H18 0.001 2.305 -2.637 -5.120 1.602 -3.307
H19 1.561 2.916 -2.128 -0.440 -0.432 -0.196
H20 -0.070 0.536 1.371 -1.088 -0.022 -0.588
H21 -2.947 0.881 0.486 -0.992 0.395 -0.602
H22 -2.481 0.623 2.217 0.737 1.058 -2.282
H23 -1.813 3.019 0.376 0.453 0.173 0.797
H24 -2.828 2.992 1.780 -0.905 0.526 0.325
H25 -0.108 2.806 1.901 0.967 -0.108 -0.371
H26 -1.892 -1.292 -0.252 -2.399 -0.692 -2.207
H27 -1.485 -1.499 1.514 0.145 -0.202 -1.602
H28 1.018 -1.953 2.052 -0.195 -0.431 -2.307
H29 3.077 -2.977 1.249 -1.182 0.348 -1.388
H30 1.678 -2.927 -2.769 -0.074 -0.038 -0.281
H31 -0.493 -1.905 -2.044 1.229 0.059 1.193

Bond to hydrogen, length, relaxed length, force on H away from its neighbour:
C1–H17 1.091 1.089 -0.030
C1–H18 0.959 1.088 6.287
C1–H19 1.098 1.083 -0.621
C5–H20 1.130 1.089 -1.218
C6–H21 1.063 1.093 1.014
C6–H22 1.210 1.091 -2.620
C7–H23 1.117 1.094 -0.604
C7–H24 1.060 1.089 1.090
O8–H25 0.946 0.964 1.032
C9–H26 1.007 1.092 3.311
C9–H27 1.141 1.091 -1.466
C11–H28 1.174 1.081 -2.322
C12–H29 1.138 1.079 -1.836
C15–H30 1.073 1.080 0.262
C16–H31 1.137 1.081 -1.680